## Computed bonds broken and formed (gas phase, 298.15 K, bond dissociation enthalpies in kcal/mol, ±0.5 kcal/mol)

COc1csc(SC)n1 + N (ammonia) → CON + CSc1nccs1: ΔH 41.8 kcal/mol
  broken: O-C in COc1csc(SC)n1 104.2, N-H in N (ammonia) 107.2
  formed: O-N in CON 55.3, C-H in CSc1nccs1 114.3